Calculated enthalpies of isomers (isolated molecules, 298.15 K, ±0.9 kJ/mol)

C7H10O2

isomer	enthalpy above the lowest of these (kJ/mol)
C=CC[C@H]1O[C@H]1[C@H]1CO1	5
C=CC[C@H]1O[C@H]1[C@@H]1CO1	4
C=CC[C@H]1O[C@@H]1[C@H]1CO1	0
C=CC[C@H]1O[C@@H]1[C@@H]1CO1	0

C16H19N3O2S

isomer	enthalpy above the lowest of these (kJ/mol)
Cc1c[nH]nc1/C=C\c1c(S(C)(=O)=O)ccc2c1CCNC2	4
Cc1c[nH]nc1/C=C/c1c(S(C)(=O)=O)ccc2c1CCNC2	0

C8H7F3

isomer	enthalpy above the lowest of these (kJ/mol)
C=C(/C=C\C#CC)C(F)(F)F	5
C=C(/C=C/C#CC)C(F)(F)F	0